Proton affinities, calculated (isolated molecules, 298.15 K, ±0.4 kcal/mol)

COC(=O)CPCl:

ion formed        atom  proton affinity (kcal/mol)
COC(=O)C[PH2+]Cl  P     202.2
COC(=[OH+])CPCl   O     198.7
C[OH+]C(=O)CPCl   O     181.5

COC(=O)PC:

ion formed      atom  proton affinity (kcal/mol)
COC(=O)[PH2+]C  P     204.1
COC(=[OH+])PC   O     197.8

COC(=O)PCC1CCC1:

ion formed            atom  proton affinity (kcal/mol)
COC(=O)[PH2+]CC1CCC1  P     208.1
COC(=[OH+])PCC1CCC1   O     199.9

COC(=O)PCc1ccc(C)cc1:

ion formed                 atom  proton affinity (kcal/mol)
COC(=O)[PH2+]Cc1ccc(C)cc1  P     209.3
COC(=[OH+])PCc1ccc(C)cc1   O     207.4
C[OH+]C(=O)PCc1ccc(C)cc1   O     190.9

COCCPCc1ccccc1:

ion formed           atom  proton affinity (kcal/mol)
COCC[PH2+]Cc1ccccc1  P     227.6
C[OH+]CCPCc1ccccc1   O     207.2

COCPCC1CO1:

ion formed       atom  proton affinity (kcal/mol)
COC[PH2+]CC1CO1  P     217.9
C[OH+]CPCC1CO1   O     213.4

COCPCCl:

ion formed    atom  proton affinity (kcal/mol)
COC[PH2+]CCl  P     207.8
C[OH+]CPCCl   O     197.5

COPC:

ion formed  atom  proton affinity (kcal/mol)
CO[PH2+]C   P     217.6
C[OH+]PC    O     190.5